**Reaction enthalpies from bond strengths (computed, gas phase, 298.15 K, bond dissociation enthalpies in kcal/mol, machine-learned potential, ±0.5 kcal/mol)**

C#CCCP + N → C#CN + CCP
Broken: C-C in C#CCCP 123.0, N-H in N 107.2
Formed: C-N in C#CN 120.8, C-H in CCP 99.5
ΔH = 230.2 - 220.3 = 9.9 kcal/mol

Cc1cccc(C=CCc2ccccc2)c1 + ClCl → Cc1cccc(C=CCl)c1 + ClCc1ccccc1
Broken: C-C in Cc1cccc(C=CCc2ccccc2)c1 89.0, Cl-Cl in ClCl 57.8
Formed: C-Cl in Cc1cccc(C=CCl)c1 94.6, C-Cl in ClCc1ccccc1 71.6
ΔH = 146.8 - 166.2 = -19.4 kcal/mol